## Calculated isomers of C10H14O3 (isolated molecules, 298.15 K, ±0.2 kcal/mol)

isomer	ΔH relative to the lowest isomer listed (kcal/mol)
C=CC/C=C/OCC(=C)OC(C)=O	0.0
C=CC/C=C\OCC(=C)OC(C)=O	0.1